Distorted molecules, calculated positions (Å), relaxed positions (Å), forces (eV/Å, ±0.009) and work on the way back, half of force times distance (eV). Atoms in the order of the SMILES, hydrogens last

**C=C[C@H](CO)OC/C=C\N(C)C**

atom x y z x0 y0 z0 Fx Fy Fz work
C1 -0.967 2.024 3.313 -0.995 2.049 3.298 -1.622 1.173 0.374 0.035
C2 -0.053 1.170 2.900 -0.070 1.189 2.874 0.645 0.443 -0.250 0.002
C3 -0.365 0.088 1.951 -0.367 0.052 1.943 0.195 -2.297 -0.153 0.042
C4 0.005 -1.305 2.560 0.014 -1.294 2.540 0.033 0.304 -1.227 0.014
O5 1.380 -1.390 2.807 1.408 -1.384 2.755 1.565 0.504 -2.289 0.083
O6 0.406 0.114 0.746 0.392 0.135 0.742 -0.109 0.531 -0.096 0.007
C7 0.060 1.230 -0.126 0.022 1.241 -0.087 -2.438 0.397 2.543 0.098
C8 0.909 1.324 -1.260 0.901 1.272 -1.293 0.327 -2.104 -3.532 0.112
C9 0.871 0.514 -2.405 0.884 0.503 -2.400 0.975 1.515 1.544 0.002
N10 0.024 -0.449 -2.848 0.003 -0.460 -2.843 -0.951 -0.586 -0.184 0.013
C11 0.613 -1.510 -3.644 0.596 -1.537 -3.611 -0.815 -1.822 1.440 0.055
C12 -1.119 -0.880 -2.043 -1.104 -0.866 -2.003 0.954 0.726 1.286 0.038
H13 -2.026 1.998 2.997 -2.023 1.973 2.967 0.722 -0.354 -0.027 0.006
H14 -0.789 2.862 3.982 -0.754 2.844 3.988 0.398 -0.296 0.009 0.010
H15 0.986 1.288 3.206 0.956 1.271 3.207 -0.217 -0.192 -0.030 0.005
H16 -1.439 0.024 1.719 -1.440 0.047 1.705 0.062 0.405 -0.040 0.005
H17 -0.435 -1.433 3.515 -0.469 -1.422 3.507 -0.808 -0.073 0.802 0.010
H18 -0.329 -2.122 1.871 -0.327 -2.083 1.865 0.112 0.663 0.401 0.012
H19 1.818 -1.149 1.919 1.822 -1.130 1.926 -0.901 -0.533 2.064 0.000
H20 -1.042 1.158 -0.313 -1.040 1.155 -0.325 0.792 -0.225 -0.247 0.003
H21 0.104 2.156 0.465 0.149 2.169 0.474 0.326 -0.159 0.015 0.006
H22 1.729 1.998 -1.227 1.719 1.979 -1.255 0.502 0.407 -0.021 -0.006
H23 1.698 0.649 -3.101 1.686 0.667 -3.111 -0.128 0.111 0.119 0.001
H24 -0.160 -2.043 -4.236 -0.171 -2.019 -4.215 0.360 0.505 0.320 0.007
H25 1.350 -1.138 -4.293 1.355 -1.134 -4.278 0.915 0.581 -0.800 -0.003
H26 1.093 -2.304 -2.974 1.064 -2.296 -2.973 -0.447 0.895 -0.748 0.010
H27 -1.782 -0.029 -1.838 -1.778 -0.028 -1.844 0.183 -0.329 -0.230 0.001
H28 -1.660 -1.652 -2.550 -1.659 -1.646 -2.521 -0.234 -0.343 -0.366 -0.006
H29 -0.753 -1.262 -1.052 -0.774 -1.250 -1.032 -0.397 0.153 -0.677 -0.002

Sum of the work: 0.559 eV. Energy above the relaxed shape: 0.560 eV

**C=CC(C=C)S/C=C/CN**

atom x y z x0 y0 z0 Fx Fy Fz work
C1 1.882 -1.771 -0.764 1.846 -1.734 -0.845 -3.580 2.542 -1.500 0.172
C2 1.927 -0.413 -0.687 1.952 -0.406 -0.837 2.367 0.272 -0.368 0.058
C3 0.774 0.543 -1.155 0.868 0.511 -1.289 5.584 -4.963 -6.362 0.768
C4 1.326 1.477 -2.324 1.276 1.498 -2.344 -3.665 1.721 1.201 0.098
C5 2.420 1.631 -3.028 2.465 1.525 -2.945 -0.095 -14.962 15.752 1.445
S6 0.239 1.398 0.065 0.253 1.503 0.131 -3.074 3.975 6.087 0.388
C7 -0.488 0.138 1.158 -0.503 0.239 1.077 -4.383 7.252 0.225 0.390
C8 -1.698 0.537 1.930 -1.611 0.430 1.799 12.176 1.253 -9.003 1.052
C9 -2.100 -0.469 2.530 -2.201 -0.625 2.687 -7.175 -15.126 11.292 2.429
N10 -3.602 -1.075 2.260 -3.566 -1.023 2.340 0.815 1.671 -1.049 0.016
H11 0.963 -2.241 -1.246 0.955 -2.223 -1.216 1.258 0.531 0.892 0.013
H12 2.580 -2.383 -0.351 2.648 -2.364 -0.486 2.033 -1.549 0.798 0.001
H13 2.992 0.109 -0.384 2.847 0.070 -0.454 -3.028 -1.176 -0.353 0.255
H14 0.061 -0.129 -1.662 0.015 -0.067 -1.652 -0.137 0.329 0.167 0.014
H15 0.535 2.251 -2.495 0.520 2.226 -2.613 0.354 -0.716 -0.212 0.019
H16 3.280 0.903 -2.619 3.242 0.812 -2.707 -1.553 1.621 -1.570 0.025
H17 2.579 2.160 -3.653 2.681 2.262 -3.705 3.220 11.921 -13.696 1.128
H18 0.017 -0.715 1.039 0.026 -0.709 1.109 1.266 -3.605 0.429 0.010
H19 -2.117 1.369 1.700 -2.129 1.382 1.746 -2.667 5.293 -0.928 0.029
H20 -2.244 -0.334 3.737 -2.214 -0.279 3.722 0.239 -0.070 -2.358 0.019
H21 -1.550 -1.658 2.600 -1.567 -1.513 2.661 -0.710 3.974 -0.752 0.271
H22 -3.723 -1.340 1.218 -3.608 -1.272 1.359 0.348 1.045 2.079 0.202
H23 -4.214 -0.250 2.490 -4.198 -0.243 2.463 0.408 -1.232 -0.772 0.009

Sum of the work: 8.811 eV. Energy above the relaxed shape: 8.136 eV